Conformers (calculated, isolated molecules, atoms numbered as in the SMILES, hydrogens last, from a machine-learned potential, ±0.1 kcal/mol):

**O=[N+]([O-])c1ccc([C@@H]2O[C@@H]2c2ccccc2)cc1**

conformer: shape, ΔE (kcal/mol)
- 1: O1-N2-C4-C5 -180°; C6-C7-C8-O9 179°; O9-C10-C11-C12 16°, 0.00
- 2: O1-N2-C4-C5 2°; C6-C7-C8-O9 7°; O9-C10-C11-C12 24°, 0.03

**O=C(CCO)c1ccc(B(O)O)c(OCc2cc[nH]n2)c1**

- 1: O1-C2-C3-C4 -5°; C2-C3-C4-O5 64°; C3-C4-O5-H26 -66°; O1-C2-C6-C7 -176°; C8-C9-B10-O11 -178°; hydrogen bond O5-H···O1 2.13 Å, 0.00
- 2: O1-C2-C3-C4 30°; C2-C3-C4-O5 62°; C3-C4-O5-H26 -77°; O1-C2-C6-C7 8°; C8-C9-B10-O11 3°; hydrogen bond N19-H···O5 2.27 Å, 0.62
- 3: O1-C2-C3-C4 -1°; C2-C3-C4-O5 176°; C3-C4-O5-H26 70°; O1-C2-C6-C7 -180°; C8-C9-B10-O11 179°, 3.21
- 4: O1-C2-C3-C4 2°; C2-C3-C4-O5 176°; C3-C4-O5-H26 72°; O1-C2-C6-C7 -180°; C8-C9-B10-O11 1°, 3.23
- 5: O1-C2-C3-C4 -21°; C2-C3-C4-O5 -72°; C3-C4-O5-H26 -74°; O1-C2-C6-C7 6°; C8-C9-B10-O11 178°, 6.91

**COc1cccc(S(=O)(=O)NCC2CC2)c1**

- 1: C1-O2-C3-C4 -179°; C6-C7-S8-O9 29°; C7-S8-N11-C12 -61°; S8-N11-C12-C13 -177°; N11-C12-C13-C14 -150°, 0.00
- 2: C1-O2-C3-C4 -1°; C6-C7-S8-O9 27°; C7-S8-N11-C12 -62°; S8-N11-C12-C13 -176°; N11-C12-C13-C14 -82°, 0.58
- 3: C1-O2-C3-C4 -180°; C6-C7-S8-O9 146°; C7-S8-N11-C12 83°; S8-N11-C12-C13 179°; N11-C12-C13-C14 -152°, 0.92
- 4: C1-O2-C3-C4 179°; C6-C7-S8-O9 -158°; C7-S8-N11-C12 -62°; S8-N11-C12-C13 -170°; N11-C12-C13-C14 80°, 0.95
- 5: C1-O2-C3-C4 180°; C6-C7-S8-O9 -143°; C7-S8-N11-C12 -87°; S8-N11-C12-C13 -84°; N11-C12-C13-C14 -150°, 0.99